**Calculated deprotonation enthalpies of O=C(CBr)c1cccc(Br)c1 (isolated molecules, 298.15 K, machine-learned potential, ±2 kJ/mol)**

{"ion_formed": "O=C([CH-]Br)c1cccc(Br)c1", "atom": "C", "deprotonation_enthalpy_kj_per_mol": 1448.1}